Vibrations, computed (gas phase, harmonic)

**CC(C)Nc1cnns1, C5H9N3S**

Vibrational wavenumbers, cm⁻¹: 53, 77, 127, 229, 257, 264, 314, 343, 427, 450, 486, 545, 577, 643, 696, 729, 797, 866, 884, 938, 960, 991, 1135, 1160, 1174, 1208, 1267, 1316, 1348, 1363, 1377, 1409, 1427, 1477, 1492, 1496, 1510, 1516, 1559, 3033, 3034, 3042, 3110, 3117, 3125, 3140, 3236, 3578
Zero-point energy: 379 kJ/mol
Entropy at 298.15 K (vibrations below 60 cm^-1 counted as 60): 397.4 J/(mol K)
Rotational constants (GHz): 3.397, 0.835, 0.760

**CC(C)Nc1nc2ccncc2s1, C9H11N3S**

Vibrational wavenumbers, cm⁻¹: 50, 54, 107, 129, 191, 233, 260, 268, 306, 314, 369, 397, 417, 436, 464, 523, 528, 584, 645, 652, 744, 765, 791, 844, 858, 931, 932, 939, 963, 984, 985, 1045, 1111, 1163, 1175, 1199, 1204, 1243, 1274, 1304, 1344, 1358, 1385, 1407, 1425, 1446, 1486, 1492, 1497, 1502, 1517, 1536, 1577, 1595, 1639, 3032, 3034, 3084, 3107, 3117, 3133, 3136, 3175, 3180, 3214, 3626
Zero-point energy: 505 kJ/mol
Entropy at 298.15 K (vibrations below 60 cm^-1 counted as 60): 451.1 J/(mol K)
Rotational constants (GHz): 1.838, 0.394, 0.342

**CC(C)Nc1nn[nH]n1, C4H9N5**

Vibrational wavenumbers, cm⁻¹: 64, 75, 140, 231, 264, 309, 327, 388, 442, 486, 523, 560, 715, 776, 817, 866, 936, 961, 990, 1034, 1068, 1162, 1165, 1173, 1185, 1212, 1273, 1306, 1369, 1391, 1407, 1425, 1464, 1493, 1496, 1508, 1517, 1551, 1619, 3033, 3036, 3071, 3108, 3117, 3127, 3137, 3594, 3675
Zero-point energy: 392 kJ/mol
Entropy at 298.15 K (vibrations below 60 cm^-1 counted as 60): 385.1 J/(mol K)
Rotational constants (GHz): 4.456, 0.955, 0.884